Deprotonation enthalpies of CC([SiH3])CO, calculated (gas phase, 298.15 K, ±0.4 kcal/mol):

ion formed: atom | deprotonation enthalpy (kcal/mol)
CC([SiH3])C[O-]: O | 370.9